**Calculated conformers of CC(=O)Nc1ncc(C(N)=O)cn1 (gas phase, atoms numbered as in the SMILES, hydrogens last, ±0.1 kcal/mol)**

conformer,shape,relative energy (kcal/mol)
1,C1-C2-N4-C5 0°; C2-N4-C5-N6 -180°; C7-C8-C9-N10 -14°; C8-C9-N10-H19 -20°,0.00
2,C1-C2-N4-C5 0°; C2-N4-C5-N6 0°; C7-C8-C9-N10 -15°; C8-C9-N10-H19 -173°,0.08
3,C1-C2-N4-C5 -179°; C2-N4-C5-N6 4°; C7-C8-C9-N10 15°; C8-C9-N10-H19 173°,3.54